# Geometry and vibrations (computed, gas phase, Å, at the energy minimum)

## COC(=O)c1ccc2cccc(SC)c2c1, C13H12O2S

Vibrational wavenumbers, cm⁻¹: 39, 61, 69, 101, 106, 144, 158, 168, 187, 212, 242, 299, 309, 330, 407, 417, 431, 494, 505, 524, 558, 627, 642, 684, 726, 761, 776, 796, 813, 846, 862, 899, 932, 949, 979, 990, 993, 999, 1001, 1019, 1073, 1134, 1158, 1168, 1187, 1209, 1224, 1235, 1276, 1318, 1352, 1355, 1392, 1411, 1467, 1472, 1474, 1485, 1492, 1496, 1509, 1545, 1610, 1637, 1669, 1776, 3047, 3065, 3140, 3147, 3147, 3179, 3179, 3182, 3194, 3207, 3216, 3220
Zero-point energy: 137.4 kcal/mol
Entropy at 298.15 K (vibrations below 60 cm^-1 counted as 60): 511.5 J/(mol K)
Rotational constants (GHz): 0.726, 0.343, 0.242

28
C13H12O2S
C 2.218 1.614 0.716
C 0.251 2.326 -0.616
S -0.468 -2.994 0.032
C 4.026 0.839 1.962
C -0.908 2.061 -1.292
C 0.473 -0.013 -0.029
C -2.611 0.458 -2.081
O 2.693 2.723 0.753
C -2.421 -1.871 -1.484
C -1.271 -1.633 -0.770
H 3.880 1.581 2.742
H -0.499 -1.658 2.052
H -2.814 -2.878 -1.526
H -1.963 -2.663 1.898
H 4.750 1.215 1.244
H 0.657 3.325 -0.558
H -3.126 1.268 -2.579
C -0.886 -2.629 1.754
H -1.446 2.856 -1.789
H 4.356 -0.104 2.383
C -3.091 -0.823 -2.151
C 0.952 1.274 0.018
H 1.025 -0.815 0.438
H -3.992 -1.039 -2.707
O 2.786 0.552 1.307
C -0.731 -0.311 -0.709
C -1.426 0.743 -1.361
H -0.415 -3.404 2.354

## COC(=O)c1cccc2ccc(C#N)cc12, C13H9NO2

Vibrational wavenumbers, cm⁻¹: 33, 65, 102, 106, 150, 169, 181, 194, 244, 288, 340, 372, 397, 403, 438, 468, 516, 554, 569, 576, 659, 671, 686, 767, 769, 792, 816, 858, 867, 901, 943, 951, 984, 986, 1002, 1067, 1094, 1165, 1167, 1183, 1186, 1219, 1226, 1252, 1281, 1312, 1361, 1404, 1407, 1474, 1481, 1490, 1496, 1508, 1543, 1619, 1640, 1670, 1774, 2280, 3067, 3151, 3182, 3182, 3187, 3205, 3213, 3227, 3250
Zero-point energy: 118.3 kcal/mol
Entropy at 298.15 K (vibrations below 60 cm^-1 counted as 60): 478.8 J/(mol K)
Rotational constants (GHz): 0.774, 0.412, 0.271

25
C13H9NO2
C -1.697 1.347 1.636
C -1.820 2.073 0.483
H 0.918 -0.339 -4.365
H -2.490 2.919 0.436
C -0.823 0.236 1.698
C 0.797 -1.260 0.658
H 1.395 -1.553 -0.187
O 0.062 0.918 -2.950
C 0.106 -1.607 2.968
C 0.822 0.722 -4.148
H -1.310 -0.224 3.747
C -0.195 0.654 -0.631
C -0.718 -0.521 2.893
C 0.609 0.368 -1.854
C -0.051 -0.127 0.560
O 1.639 -0.261 -1.889
H -2.268 1.608 2.517
C -1.069 1.719 -0.653
H 1.814 1.154 -4.040
H -1.168 2.294 -1.561
C 1.724 -3.124 1.911
C 0.866 -1.976 1.832
H 0.186 -2.189 3.875
N 2.408 -4.055 1.993
H 0.265 1.226 -4.928

## COC(=O)c1cccc2ccc(C(C)=O)cc12, C14H12O3

Vibrational wavenumbers, cm⁻¹: 34, 45, 68, 106, 107, 157, 168, 174, 190, 206, 254, 288, 318, 359, 375, 408, 459, 471, 481, 520, 564, 585, 598, 667, 671, 679, 767, 772, 793, 823, 862, 868, 882, 937, 950, 966, 984, 997, 1005, 1048, 1066, 1086, 1109, 1160, 1168, 1186, 1205, 1224, 1236, 1284, 1298, 1314, 1367, 1392, 1406, 1411, 1475, 1477, 1482, 1488, 1493, 1496, 1508, 1546, 1623, 1639, 1671, 1741, 1767, 3049, 3066, 3120, 3148, 3166, 3179, 3180, 3181, 3203, 3215, 3226, 3256
Zero-point energy: 142.8 kcal/mol
Entropy at 298.15 K (vibrations below 60 cm^-1 counted as 60): 512.3 J/(mol K)
Rotational constants (GHz): 0.687, 0.349, 0.233

29
C14H12O3
H -1.708 2.057 -2.520
O -0.026 1.492 3.039
H -0.957 3.341 2.884
C -0.686 0.412 -3.451
O 0.271 2.178 0.932
H -0.224 -2.209 -3.477
H -0.272 2.886 4.469
C -0.103 -1.813 -2.479
C 0.856 -2.409 2.230
C -0.120 2.875 3.396
H 1.112 -3.055 3.057
C -0.310 -0.428 -2.272
O -0.803 -0.095 -4.549
H 0.392 -3.673 -1.566
C 0.726 -2.917 0.965
C 0.193 1.275 1.731
C 0.387 -2.075 -0.120
C 0.656 -1.035 2.459
H -1.185 2.331 -4.198
C 0.192 -0.683 0.095
H 0.796 3.397 3.130
H -0.309 1.176 -0.864
H -0.013 2.363 -2.859
C 0.236 -2.612 -1.425
H 0.878 -3.971 0.775
C -0.165 0.120 -1.020
C -0.914 1.887 -3.246
H 0.760 -0.638 3.456
C 0.340 -0.177 1.426

## COC(=O)c1cccc2ccc(C(N)=O)cc12, C13H11NO3

Vibrational wavenumbers, cm⁻¹: 37, 52, 68, 101, 109, 161, 175, 189, 204, 261, 287, 315, 327, 362, 383, 405, 455, 479, 506, 522, 556, 571, 599, 642, 672, 701, 751, 767, 785, 794, 826, 866, 870, 887, 932, 950, 983, 996, 1003, 1067, 1089, 1096, 1143, 1162, 1171, 1186, 1211, 1226, 1240, 1288, 1315, 1364, 1385, 1405, 1411, 1475, 1482, 1495, 1496, 1508, 1548, 1622, 1630, 1640, 1673, 1752, 1764, 3065, 3148, 3180, 3180, 3182, 3204, 3218, 3225, 3247, 3606, 3739
Zero-point energy: 136.4 kcal/mol
Entropy at 298.15 K (vibrations below 60 cm^-1 counted as 60): 507.4 J/(mol K)
Rotational constants (GHz): 0.693, 0.346, 0.233

28
C13H11NO3
C 0.916 -4.151 -1.263
C 0.210 -2.018 -0.640
H 0.827 -0.401 1.342
N 1.314 0.546 3.681
O 0.451 -2.857 -1.661
C 0.351 0.497 0.986
H 1.071 -4.698 -2.185
C -1.498 1.661 -2.044
C -0.875 1.652 -0.773
C 0.377 1.653 1.729
C -0.281 0.457 -0.283
C -0.830 2.830 0.014
C -0.928 -0.654 -2.350
H 1.656 0.599 4.622
H 0.171 -4.644 -0.642
H -1.287 3.729 -0.377
H -1.992 0.544 -3.791
H 0.874 -0.304 3.383
C 1.037 1.731 3.071
H -0.163 3.729 1.842
H -0.952 -1.543 -2.961
H -1.953 2.579 -2.391
C -0.330 -0.711 -1.109
O 1.323 2.801 3.576
H 1.844 -4.065 -0.704
C -1.519 0.533 -2.820
C -0.217 2.837 1.235
O 0.403 -2.332 0.512

## COC(=O)c1cccc2ccc(C)cc12, C13H12O2

Vibrational wavenumbers, cm⁻¹: 34, 72, 93, 122, 138, 167, 175, 202, 248, 294, 317, 360, 394, 418, 442, 490, 506, 527, 572, 641, 673, 716, 763, 768, 791, 813, 849, 866, 904, 920, 948, 981, 983, 996, 1027, 1067, 1070, 1097, 1165, 1168, 1186, 1192, 1222, 1228, 1260, 1280, 1310, 1365, 1404, 1408, 1418, 1472, 1479, 1491, 1493, 1496, 1508, 1509, 1551, 1622, 1641, 1676, 1769, 3036, 3064, 3099, 3131, 3146, 3169, 3177, 3177, 3187, 3201, 3225, 3236
Zero-point energy: 136.7 kcal/mol
Entropy at 298.15 K (vibrations below 60 cm^-1 counted as 60): 474.6 J/(mol K)
Rotational constants (GHz): 0.944, 0.469, 0.317

27
C13H12O2
C 1.395 -2.349 -0.800
C 0.204 -1.865 -0.213
C -3.472 -0.435 1.537
C -1.192 -0.031 0.585
H 3.301 -1.860 -1.625
H -4.327 -0.769 0.947
H 0.905 4.384 -0.976
H -3.497 0.651 1.593
C 1.879 3.963 -0.743
H 1.502 -3.416 -0.950
H -2.775 -2.995 0.986
H 2.636 4.353 -1.414
H -0.685 -3.818 -0.020
C 1.013 1.877 -0.166
C 2.392 -1.488 -1.176
C -0.831 -2.760 0.155
H 3.014 0.572 -1.273
O 1.874 2.549 -0.954
O 0.294 2.440 0.624
C -1.991 -2.300 0.711
C 1.090 0.406 -0.389
C 0.031 -0.471 0.010
H 2.126 4.192 0.291
C -2.185 -0.914 0.930
H -1.333 1.023 0.761
H -3.597 -0.832 2.545
C 2.230 -0.106 -0.974

## COC(=O)c1cccc2ccc(C3CC3)cc12, C15H14O2

Vibrational wavenumbers, cm⁻¹: 34, 38, 81, 101, 105, 151, 173, 184, 200, 242, 279, 350, 354, 375, 390, 423, 484, 497, 516, 549, 573, 666, 674, 686, 764, 769, 791, 796, 813, 832, 850, 867, 878, 914, 937, 939, 948, 978, 984, 994, 1051, 1067, 1078, 1087, 1101, 1132, 1164, 1169, 1176, 1186, 1209, 1210, 1224, 1240, 1253, 1284, 1312, 1360, 1395, 1406, 1429, 1475, 1476, 1480, 1495, 1496, 1509, 1516, 1552, 1620, 1640, 1672, 1766, 3063, 3143, 3145, 3146, 3168, 3170, 3176, 3176, 3188, 3202, 3224, 3231, 3235, 3244
Zero-point energy: 158.6 kcal/mol
Entropy at 298.15 K (vibrations below 60 cm^-1 counted as 60): 503.7 J/(mol K)
Rotational constants (GHz): 0.628, 0.386, 0.245

31
C15H14O2
H -1.623 -3.834 -1.022
H 4.071 -0.923 3.550
H -2.655 2.672 -1.868
H -2.081 4.299 -0.092
H -0.719 4.189 -2.206
C -1.524 1.005 -1.073
H 0.258 1.252 0.073
H 4.365 0.004 2.050
H 3.194 0.601 3.236
O 2.150 0.681 0.897
H -2.911 -1.990 -1.904
C 0.901 -1.357 0.588
H -3.270 0.426 -2.206
H -0.969 3.076 0.680
C 0.149 -3.625 0.150
C -1.768 2.452 -1.290
C 1.920 -0.465 1.207
C -0.606 3.396 -1.483
C 1.052 -2.719 0.735
H 0.301 -4.687 0.274
H 0.380 2.960 -1.424
C -0.201 -0.832 -0.164
C -1.413 3.462 -0.226
H 1.887 -3.094 1.307
C -2.223 -1.276 -1.472
C 3.625 -0.291 2.790
C -0.442 0.551 -0.352
C -0.916 -3.151 -0.569
O 2.603 -1.089 2.185
C -2.421 0.068 -1.638
C -1.116 -1.761 -0.736